Proton affinities, computed (isolated molecules, 298.15 K, from a machine-learned potential, ±2 kJ/mol):

**FC(F)(F)c1ccc(C2COOO2)cc1**

ion formed: atom, proton affinity (kJ/mol)
FC(F)(F)c1ccc(C2CO[OH+]O2)cc1: O, 694.1

**CC(=O)OCC(=O)C=CCCO**

CC(=O)OCC(=[OH+])C=CCCO: O, 901.9